Bond lengths and angles of O=C(Cl)/C=C\[C@@H](O)CO (computed, isolated molecules, atoms numbered as in the SMILES, hydrogens last)

| bond | length (Å) |
| --- | --- |
| O1=C2 | 1.195 |
| C2-Cl3 | 1.773 |
| C2-C4 | 1.468 |
| C4=C5 | 1.341 |
| C5-C6 | 1.510 |
| C6-O7 | 1.420 |
| C6-C8 | 1.514 |
| C8-O9 | 1.412 |

| angle | value (degrees) |
| --- | --- |
| O1-C2-Cl3 | 120.0 |
| O1-C2-C4 | 127.3 |
| Cl3-C2-C4 | 112.7 |
| C2-C4-C5 | 122.2 |
| C4-C5-C6 | 126.1 |
| C5-C6-O7 | 111.4 |
| C5-C6-C8 | 110.7 |
| O7-C6-C8 | 105.6 |
| C6-C8-O9 | 111.0 |